**Tautomers, calculated (isolated molecules, 298.15 K, ±3 kJ/mol)**

| tautomer A | tautomer B | ΔH (A to B) (kJ/mol) | ΔG (A to B) (kJ/mol) |
| --- | --- | --- | --- |
| CC(=O)c1cc2cccc(C=O)c2[nH]1 | CC(=O)C1=CC2=CC=CC(C=O)C2=N1 | 189 | 185 |
| CC(=O)c1cc2cccc(C=O)c2[nH]1 | CC(O)=C1C=c2cccc(C=O)c2=N1 | 111 | 112 |
| CC(=O)c1cc2cccc(C=O)c2[nH]1 | CC(=O)C1=Cc2cccc(=CO)c2=N1 | 99 | 102 |
| CC(=O)c1cc2cccc(C=O)c2[nH]1 | C=C(O)C1=Cc2cccc(=CO)c2=N1 | 146 | 150 |